Calculated proton affinities (gas phase, 298.15 K, from a machine-learned potential, ±0.5 kcal/mol)

**C=Cc1ccc(CN)nc1**

ion formed	atom	proton affinity (kcal/mol)
C=Cc1ccc(CN)[nH+]c1	N	235.4
C=Cc1ccc(C[NH3+])nc1	N	228.8

**COc1cccc(OCCN)c1**

ion formed	atom	proton affinity (kcal/mol)
COc1cccc(OCC[NH3+])c1	N	222.0
C[OH+]c1cccc(OCCN)c1	O	190.8

**C=CC=C(C)C(=O)c1ccco1**

ion formed	atom	proton affinity (kcal/mol)
C=CC=C(C)C(=[OH+])c1ccco1	O	217.7